## Electron affinities of radicals (calculated, gas phase, 298.15 K, ±0.5 kcal/mol)

radical: anion; electron affinity (kcal/mol)
- [NH]C(=O)c1ncon1: [NH-]C(=O)c1ncon1; 76.8
- CCc1cc2cccc([S])c2[nH]1: CCc1cc2cccc([S-])c2[nH]1; 54.3
- CCC1=Cc2cccc(S)c2[N]1: CCc1cc2cccc(S)c2[n-]1; 59.6